**Geometry and vibrations (calculated, isolated molecules, Å, at the energy minimum)**

NC(=O)c1ccnc2c1[C@H](C(N)N)C2, C9H12N4O:

Frequencies (harmonic, cm-1): 49, 67, 94, 148, 182, 201, 242, 264, 273, 321, 358, 378, 431, 452, 476, 508, 533, 558, 572, 649, 677, 705, 712, 773, 786, 822, 866, 881, 898, 950, 958, 986, 999, 1010, 1040, 1083, 1103, 1121, 1136, 1153, 1189, 1202, 1211, 1220, 1257, 1311, 1330, 1362, 1379, 1391, 1408, 1441, 1475, 1511, 1603, 1635, 1647, 1657, 1676, 1750, 2996, 3058, 3062, 3122, 3185, 3216, 3365, 3493, 3496, 3584, 3594, 3665
Zero-point energy: 561.7 kJ/mol
Entropy at 298.15 K (vibrations below 60 cm^-1 counted as 60): 457.4 J/(mol K)
Rotational constants (GHz): 0.851, 0.725, 0.439

26
C9H12N4O
H -2.291 1.287 1.818
C 0.100 0.624 0.329
H -0.663 -2.966 1.052
C -0.760 1.719 0.295
H -2.502 -1.684 0.256
C 0.794 3.112 -0.446
H 2.947 -2.166 0.145
H -0.825 -3.288 -0.544
C 2.551 -0.210 0.005
C -1.476 -1.439 -0.043
H -0.642 -0.735 -1.761
C 1.750 2.100 -0.429
H -2.254 -0.497 -1.679
N -0.492 2.957 -0.071
N 2.196 -1.499 0.180
N -1.516 -1.152 -1.461
H 1.239 -1.837 0.117
C -1.005 -0.295 0.858
C 1.432 0.795 -0.028
C -1.947 0.963 0.838
O 3.708 0.158 -0.105
H 1.076 4.106 -0.766
N -0.569 -2.572 0.124
H -2.803 0.880 0.167
H 2.770 2.312 -0.715
H -0.819 -0.673 1.866

COCCC(=S)Cc1ccccc1, C11H14OS:

Frequencies (harmonic, cm-1): 19, 29, 52, 74, 90, 108, 189, 226, 251, 263, 307, 376, 378, 411, 450, 493, 555, 628, 670, 707, 718, 780, 826, 850, 863, 914, 933, 991, 1000, 1007, 1018, 1022, 1050, 1066, 1096, 1140, 1163, 1171, 1174, 1190, 1199, 1222, 1230, 1255, 1271, 1294, 1332, 1357, 1358, 1365, 1416, 1477, 1482, 1482, 1490, 1500, 1512, 1529, 1531, 1632, 1651, 2986, 3000, 3028, 3052, 3057, 3060, 3118, 3120, 3143, 3171, 3173, 3187, 3196, 3208
Zero-point energy: 594.1 kJ/mol
Entropy at 298.15 K (vibrations below 60 cm^-1 counted as 60): 484.3 J/(mol K)
Rotational constants (GHz): 1.048, 0.419, 0.328

27
C11H14OS
H -2.325 -1.024 -0.310
C 0.418 1.172 1.024
C 0.651 -0.314 1.175
C 0.711 3.239 -0.197
H -0.234 4.975 0.641
H 0.577 -3.295 -3.152
C -0.582 3.220 1.831
H -1.176 3.741 2.569
C -0.629 -1.083 0.982
C -0.053 3.915 0.747
H 1.354 -0.650 0.410
C -0.347 1.857 1.967
H -0.930 -0.103 -0.903
H 1.536 1.347 -0.796
H 1.058 -0.541 2.159
H -0.762 1.316 2.809
H 2.104 -3.206 -2.246
C -1.240 -1.017 -0.395
C -0.824 -2.214 -1.233
S -1.309 -1.961 2.168
C 1.025 -3.290 -2.154
O 0.576 -2.184 -1.404
H -1.323 -2.173 -2.209
C 0.942 1.874 -0.059
H 0.778 -4.231 -1.653
H -1.125 -3.140 -0.730
H 1.129 3.773 -1.040